Bonds broken and formed, computed (isolated molecules, 298.15 K, bond dissociation enthalpies in kJ/mol, machine-learned potential, ±2 kJ/mol)

O=[N+]([O-])c1cccc(NO)c1 + methane (C) -> Cc1ccc(NO)cc1[N+](=O)[O-] + hydrogen ([H][H]); broken C-H in O=[N+]([O-])c1cccc(NO)c1 487.0, C-H in methane (C) 438.0; formed C-C in Cc1ccc(NO)cc1[N+](=O)[O-] 438.4, H-H in hydrogen ([H][H]) 435.4; ΔH 925.0 - 873.8 = 51.2 kJ/mol